Conformers, computed (isolated molecules, atoms numbered as in the SMILES, hydrogens last, machine-learned potential, ±0.4 kJ/mol)

**C=C[C@@H](C#CC)N/C=C/c1ccc(C#N)cc1**

| conformer | shape | ΔE (kJ/mol) |
| --- | --- | --- |
| 1 | C1-C2-C3-C4 -2°; C2-C3-N7-C8 168°; C3-N7-C8-C9 -9°; C8-C9-C10-C11 19° | 0.0 |
| 2 | C1-C2-C3-C4 -1°; C2-C3-N7-C8 168°; C3-N7-C8-C9 146°; C8-C9-C10-C11 162° | 3.6 |
| 3 | C1-C2-C3-C4 0°; C2-C3-N7-C8 165°; C3-N7-C8-C9 148°; C8-C9-C10-C11 -9° | 3.6 |
| 4 | C1-C2-C3-C4 1°; C2-C3-N7-C8 -65°; C3-N7-C8-C9 -149°; C8-C9-C10-C11 -172° | 4.4 |
| 5 | C1-C2-C3-C4 112°; C2-C3-N7-C8 82°; C3-N7-C8-C9 -14°; C8-C9-C10-C11 -13° | 4.7 |

**C=C[C@@H](C#CC)N/C=C\c1ccc(C)cc1**

| conformer | shape | ΔE (kJ/mol) |
| --- | --- | --- |
| 1 | C1-C2-C3-C4 -2°; C2-C3-N7-C8 169°; C3-N7-C8-C9 150°; C8-C9-C10-C11 -146° | 0.0 |
| 2 | C1-C2-C3-C4 3°; C2-C3-N7-C8 -68°; C3-N7-C8-C9 -153°; C8-C9-C10-C11 149° | 1.8 |
| 3 | C1-C2-C3-C4 -1°; C2-C3-N7-C8 167°; C3-N7-C8-C9 138°; C8-C9-C10-C11 -46° | 1.9 |
| 4 | C1-C2-C3-C4 -135°; C2-C3-N7-C8 170°; C3-N7-C8-C9 150°; C8-C9-C10-C11 35° | 3.4 |
| 5 | C1-C2-C3-C4 121°; C2-C3-N7-C8 71°; C3-N7-C8-C9 154°; C8-C9-C10-C11 -150° | 3.7 |

**C=C[C@@H](C#CC)N/C=C\c1ccco1**

| conformer | shape | ΔE (kJ/mol) |
| --- | --- | --- |
| 1 | C1-C2-C3-C4 0°; C2-C3-N7-C8 164°; C3-N7-C8-C9 153°; C8-C9-C10-C11 -179° | 0.0 |
| 2 | C1-C2-C3-C4 -125°; C2-C3-N7-C8 76°; C3-N7-C8-C9 -157°; C8-C9-C10-C11 180° | 2.9 |
| 3 | C1-C2-C3-C4 120°; C2-C3-N7-C8 68°; C3-N7-C8-C9 156°; C8-C9-C10-C11 -180° | 3.9 |
| 4 | C1-C2-C3-C4 122°; C2-C3-N7-C8 -173°; C3-N7-C8-C9 -153°; C8-C9-C10-C11 180° | 4.3 |
| 5 | C1-C2-C3-C4 -1°; C2-C3-N7-C8 -65°; C3-N7-C8-C9 155°; C8-C9-C10-C11 -179° | 6.0 |

**C=C[C@@H](C#N)N/C=C/C(=O)O**

| conformer | shape | ΔE (kJ/mol) |
| --- | --- | --- |
| 1 | C1-C2-C3-C4 -4°; C2-C3-N6-C7 167°; C3-N6-C7-C8 -8°; C7-C8-C9-O10 0°; C8-C9-O11-H19 180° | 0.0 |
| 2 | C1-C2-C3-C4 -5°; C2-C3-N6-C7 167°; C3-N6-C7-C8 -9°; C7-C8-C9-O10 179°; C8-C9-O11-H19 -180° | 3.1 |
| 3 | C1-C2-C3-C4 3°; C2-C3-N6-C7 77°; C3-N6-C7-C8 9°; C7-C8-C9-O10 0°; C8-C9-O11-H19 -180° | 4.6 |
| 4 | C1-C2-C3-C4 -2°; C2-C3-N6-C7 158°; C3-N6-C7-C8 158°; C7-C8-C9-O10 -1°; C8-C9-O11-H19 -180° | 5.2 |
| 5 | C1-C2-C3-C4 -143°; C2-C3-N6-C7 167°; C3-N6-C7-C8 -9°; C7-C8-C9-O10 1°; C8-C9-O11-H19 180° | 5.7 |

**C=C[C@@H](C#N)N/C=C/C(C)C**

| conformer | shape | ΔE (kJ/mol) |
| --- | --- | --- |
| 1 | C1-C2-C3-C4 -4°; C2-C3-N6-C7 173°; C3-N6-C7-C8 -12°; C7-C8-C9-C10 117° | 0.0 |
| 2 | C1-C2-C3-C4 -4°; C2-C3-N6-C7 173°; C3-N6-C7-C8 -12°; C7-C8-C9-C10 -1° | 1.8 |
| 3 | C1-C2-C3-C4 -2°; C2-C3-N6-C7 172°; C3-N6-C7-C8 139°; C7-C8-C9-C10 122° | 3.5 |
| 4 | C1-C2-C3-C4 -1°; C2-C3-N6-C7 -67°; C3-N6-C7-C8 -139°; C7-C8-C9-C10 117° | 5.5 |
| 5 | C1-C2-C3-C4 12°; C2-C3-N6-C7 -73°; C3-N6-C7-C8 12°; C7-C8-C9-C10 120° | 7.4 |

**C=C[C@@H](C#N)N/C=C\C(C)C**

| conformer | shape | ΔE (kJ/mol) |
| --- | --- | --- |
| 1 | C1-C2-C3-C4 -3°; C2-C3-N6-C7 170°; C3-N6-C7-C8 140°; C7-C8-C9-C10 -134° | 0.0 |
| 2 | C1-C2-C3-C4 -1°; C2-C3-N6-C7 -66°; C3-N6-C7-C8 -142°; C7-C8-C9-C10 126° | 2.6 |
| 3 | C1-C2-C3-C4 -138°; C2-C3-N6-C7 168°; C3-N6-C7-C8 138°; C7-C8-C9-C10 -136° | 4.4 |
| 4 | C1-C2-C3-C4 -2°; C2-C3-N6-C7 73°; C3-N6-C7-C8 -138°; C7-C8-C9-C10 -98° | 5.7 |
| 5 | C1-C2-C3-C4 -3°; C2-C3-N6-C7 170°; C3-N6-C7-C8 143°; C7-C8-C9-C10 64° | 9.1 |